Calculated tautomeric equilibria (gas phase, 298.15 K, ±1.7 to 4 kJ/mol):

{"tautomer_a": "COC(=O)c1nn[nH]n1", "tautomer_b": "COC(=O)c1nnn[nH]1", "delta_h_a_to_b_kj_per_mol": -3.8, "delta_g_a_to_b_kj_per_mol": -3.7, "b_at_equilibrium": 82}
{"tautomer_a": "COC(=O)c1nn[nH]n1", "tautomer_b": "COC(O)=C1N=NN=N1", "delta_h_a_to_b_kj_per_mol": 102.9, "delta_g_a_to_b_kj_per_mol": 105.2, "b_at_equilibrium": "<1"}
{"tautomer_a": "COC(=O)c1nnc(F)c(C(F)(F)[N+](=O)[O-])c1CNC=O", "tautomer_b": "COC(=O)c1nnc(F)c(C(F)(F)[N+](=O)[O-])c1CN=CO", "delta_h_a_to_b_kj_per_mol": 48.0, "delta_g_a_to_b_kj_per_mol": 44.6, "b_at_equilibrium": "<1"}
{"tautomer_a": "COC(=O)c1nnnc(OC)c1NC(=O)Nc1nscc1Br", "tautomer_b": "COC(=O)c1n[nH]nc(OC)c1=NC(=O)N=c1[nH]scc1Br", "delta_h_a_to_b_kj_per_mol": 118.5, "delta_g_a_to_b_kj_per_mol": 119.4, "b_at_equilibrium": "<1"}
{"tautomer_a": "COC(=O)c1nnnc(OC)c1NC(=O)Nc1nscc1Br", "tautomer_b": "COC(=O)c1nnnc(OC)c1N=C(O)N=c1[nH]scc1Br", "delta_h_a_to_b_kj_per_mol": 94.7, "delta_g_a_to_b_kj_per_mol": 95.1, "b_at_equilibrium": "<1"}
{"tautomer_a": "COC(=O)c1nnnc(OC)c1NC(=O)Nc1nscc1Br", "tautomer_b": "COC(=O)c1n[nH]nc(OC)c1=NC(=O)Nc1nscc1Br", "delta_h_a_to_b_kj_per_mol": 69.8, "delta_g_a_to_b_kj_per_mol": 68.1, "b_at_equilibrium": "<1"}
{"tautomer_a": "COC(=O)n1ccnc1N", "tautomer_b": "COC(=O)n1cc[nH]c1=N", "delta_h_a_to_b_kj_per_mol": 39.6, "delta_g_a_to_b_kj_per_mol": 37.6, "b_at_equilibrium": "<1"}
{"tautomer_a": "COC(=O)n1nnc(F)c1OCC=O", "tautomer_b": "COC(=O)n1nnc(F)c1OC=CO", "delta_h_a_to_b_kj_per_mol": 22.3, "delta_g_a_to_b_kj_per_mol": 23.5, "b_at_equilibrium": "<1"}